# Reaction enthalpies from bond strengths, computed (gas phase, 298.15 K, bond dissociation enthalpies in kcal/mol, machine-learned potential, ±0.5 kcal/mol)

CCCC=C[N+](=O)[O-] + hydrogen chloride (Cl) → O=[N+]([O-])C=CCCCl + methane (C); broken C-C in CCCC=C[N+](=O)[O-] 90.2, Cl-H in hydrogen chloride (Cl) 103.0; formed C-Cl in O=[N+]([O-])C=CCCCl 84.2, C-H in methane (C) 104.7; ΔH 193.2 - 188.9 = 4.3 kcal/mol